Bond dissociation enthalpies (computed, gas phase, 298.15 K, ±0.02 eV)

NC(C(=O)NCC(=O)O)C(F)(F)F

bond  radicals formed                                     bond dissociation enthalpy (eV)
C-F   NC([C](F)F)C(=O)NCC(=O)O + [F] (fluorine atom)      5.453
N-H   NC(C(=O)[N]CC(=O)O)C(F)(F)F + [H] (hydrogen atom)   4.867
O-H   NC(C(=O)NCC([O])=O)C(F)(F)F + [H] (hydrogen atom)   4.827
C-O   NC(C(=O)NC[C]=O)C(F)(F)F + [OH] (hydroxyl radical)  4.781
N-H   [NH]C(C(=O)NCC(=O)O)C(F)(F)F + [H] (hydrogen atom)  4.469
C-N   NC([C]=O)C(F)(F)F + [NH]CC(=O)O                     4.306
C-N   [NH]C(=O)C(N)C(F)(F)F + [CH2]C(=O)O                 4.081
C-N   [NH2] (amino radical) + O=C(O)CNC(=O)[CH]C(F)(F)F   3.775
C-C   [CH2]NC(=O)C(N)C(F)(F)F + O=[C]O                    3.708
C-H   NC(C(=O)N[CH]C(=O)O)C(F)(F)F + [H] (hydrogen atom)  3.661
C-C   N[CH]C(=O)NCC(=O)O + F[C](F)F                       3.628
C-H   N[C](C(=O)NCC(=O)O)C(F)(F)F + [H] (hydrogen atom)   3.612
C-C   N[CH]C(F)(F)F + O=[C]NCC(=O)O                       3.423

NC(C(=O)NCC(F)(F)F)C1CC1

bond  radicals formed                                    bond dissociation enthalpy (eV)
C-F   NC(C(=O)NC[C](F)F)C1CC1 + [F] (fluorine atom)      5.549
N-H   NC(C(=O)[N]CC(F)(F)F)C1CC1 + [H] (hydrogen atom)   4.823
C-H   NC(C(=O)NCC(F)(F)F)C1[CH]C1 + [H] (hydrogen atom)  4.730
C-H   NC([C]1CC1)C(=O)NCC(F)(F)F + [H] (hydrogen atom)   4.630
N-H   [NH]C(C(=O)NCC(F)(F)F)C1CC1 + [H] (hydrogen atom)  4.391
C-N   NC([C]=O)C1CC1 + [NH]CC(F)(F)F                     4.343
C-N   [NH]C(=O)C(N)C1CC1 + [CH2]C(F)(F)F                 4.334
C-H   NC(C(=O)N[CH]C(F)(F)F)C1CC1 + [H] (hydrogen atom)  4.130
C-C   [CH2]NC(=O)C(N)C1CC1 + F[C](F)F                    4.021
C-C   N[CH]C(=O)NCC(F)(F)F + [CH]1CC1                    3.788
C-C   N[CH]C1CC1 + O=[C]NCC(F)(F)F                       3.647
C-H   N[C](C(=O)NCC(F)(F)F)C1CC1 + [H] (hydrogen atom)   3.527
C-N   [NH2] (amino radical) + O=C([CH]C1CC1)NCC(F)(F)F   3.480